# Binding of pairs of molecules, calculated (gas phase, best geometry found, against the relaxed molecules far apart, from a machine-learned potential, ±0.004 eV)

pair: interaction energy (eV)
NC(=O)N[SiH3] with ClC(Cl)Cl: -0.316